**Calculated vibrations (isolated molecules, harmonic)**

**c1ncc(/N=N/[C@H]2CNCC[C@H]3CCC[C@@H]32)cn1, C13H19N5**

Frequencies (harmonic, cm-1): 18, 34, 39, 83, 100, 113, 155, 207, 232, 256, 266, 304, 322, 360, 384, 399, 410, 476, 487, 517, 545, 559, 594, 630, 654, 682, 721, 735, 808, 841, 858, 872, 887, 930, 936, 942, 949, 950, 976, 994, 1018, 1022, 1041, 1049, 1057, 1088, 1097, 1109, 1128, 1131, 1145, 1187, 1197, 1200, 1214, 1220, 1232, 1241, 1263, 1273, 1286, 1304, 1310, 1332, 1341, 1346, 1350, 1355, 1363, 1377, 1379, 1396, 1403, 1416, 1437, 1470, 1480, 1486, 1495, 1497, 1498, 1503, 1516, 1565, 1611, 1627, 2993, 3007, 3015, 3024, 3025, 3033, 3036, 3042, 3053, 3055, 3077, 3084, 3095, 3095, 3109, 3184, 3198, 3201, 3550
Zero-point energy: 200.4 kcal/mol
Entropy at 298.15 K (vibrations below 60 cm^-1 counted as 60): 522.2 J/(mol K)
Rotational constants (GHz): 0.870, 0.203, 0.182

**c1ncc(/N=N/[C@H]2CNCC[C@@H]3CCC[C@H]32)cn1, C13H19N5**

Frequencies (harmonic, cm-1): 17, 34, 42, 84, 92, 116, 159, 208, 228, 260, 276, 296, 345, 376, 384, 410, 426, 446, 482, 530, 544, 554, 617, 630, 653, 718, 735, 766, 778, 833, 866, 867, 896, 913, 926, 939, 962, 970, 995, 1003, 1019, 1026, 1052, 1053, 1058, 1060, 1088, 1112, 1129, 1138, 1170, 1188, 1196, 1197, 1209, 1221, 1235, 1246, 1261, 1274, 1300, 1311, 1314, 1333, 1339, 1346, 1352, 1353, 1362, 1382, 1385, 1396, 1407, 1427, 1436, 1470, 1484, 1484, 1494, 1496, 1502, 1504, 1515, 1566, 1611, 1627, 2943, 2967, 3017, 3029, 3034, 3039, 3041, 3049, 3050, 3067, 3078, 3083, 3091, 3094, 3107, 3184, 3197, 3201, 3566
Zero-point energy: 200.6 kcal/mol
Entropy at 298.15 K (vibrations below 60 cm^-1 counted as 60): 520.8 J/(mol K)
Rotational constants (GHz): 0.807, 0.215, 0.195

**c1ncc(/N=N/[C@H]2CNCC[C@@H]3CCC[C@@H]32)cn1, C13H19N5**

Frequencies (harmonic, cm-1): 14, 33, 43, 60, 93, 124, 166, 203, 252, 256, 270, 321, 340, 357, 378, 401, 410, 440, 505, 522, 536, 545, 564, 619, 630, 714, 734, 773, 793, 873, 874, 879, 888, 901, 939, 945, 956, 986, 996, 1011, 1019, 1036, 1050, 1052, 1057, 1074, 1091, 1116, 1130, 1143, 1166, 1187, 1197, 1197, 1211, 1220, 1232, 1241, 1256, 1259, 1290, 1310, 1317, 1328, 1338, 1347, 1352, 1355, 1362, 1370, 1376, 1398, 1404, 1434, 1436, 1470, 1482, 1492, 1493, 1497, 1506, 1508, 1513, 1566, 1612, 1627, 2931, 2947, 3015, 3024, 3026, 3028, 3036, 3040, 3055, 3073, 3076, 3080, 3095, 3100, 3106, 3184, 3197, 3202, 3544
Zero-point energy: 200.5 kcal/mol
Entropy at 298.15 K (vibrations below 60 cm^-1 counted as 60): 523.2 J/(mol K)
Rotational constants (GHz): 0.856, 0.207, 0.180

**C/N=C(\C=O)Cc1ccccc1, C10H11NO**

Frequencies (harmonic, cm-1): 27, 44, 48, 72, 94, 199, 230, 272, 302, 365, 410, 446, 469, 529, 590, 618, 628, 712, 751, 818, 826, 862, 922, 939, 990, 999, 1006, 1019, 1045, 1051, 1102, 1118, 1134, 1172, 1199, 1200, 1225, 1289, 1324, 1341, 1367, 1405, 1446, 1475, 1487, 1489, 1527, 1532, 1633, 1652, 1695, 1744, 2999, 3042, 3074, 3115, 3124, 3134, 3173, 3181, 3189, 3197, 3207
Zero-point energy: 117.6 kcal/mol
Entropy at 298.15 K (vibrations below 60 cm^-1 counted as 60): 451.4 J/(mol K)
Rotational constants (GHz): 1.672, 0.610, 0.505

**CN(CCO)C(=O)Cc1ccc(F)cc1, C11H14FNO2**

Frequencies (harmonic, cm-1): 21, 32, 41, 57, 87, 98, 145, 161, 183, 260, 299, 336, 355, 414, 423, 426, 445, 477, 485, 520, 558, 599, 648, 693, 710, 758, 808, 834, 847, 869, 883, 918, 951, 970, 987, 1036, 1058, 1078, 1111, 1131, 1143, 1151, 1180, 1193, 1223, 1247, 1266, 1288, 1304, 1321, 1328, 1347, 1379, 1406, 1446, 1456, 1460, 1478, 1485, 1493, 1512, 1526, 1540, 1553, 1642, 1660, 1691, 3008, 3032, 3055, 3061, 3072, 3109, 3123, 3124, 3160, 3175, 3184, 3215, 3216, 3730
Zero-point energy: 149.7 kcal/mol
Entropy at 298.15 K (vibrations below 60 cm^-1 counted as 60): 512.0 J/(mol K)
Rotational constants (GHz): 1.550, 0.265, 0.260

**CC[C@H]1NC[C@@H](C(C)(C)C)CS1, C10H21NS**

Frequencies (harmonic, cm-1): 16, 53, 96, 156, 187, 195, 223, 250, 255, 271, 278, 281, 331, 340, 348, 384, 399, 416, 438, 476, 513, 580, 719, 752, 778, 797, 806, 854, 886, 898, 938, 950, 952, 958, 996, 1022, 1038, 1064, 1074, 1092, 1126, 1139, 1178, 1198, 1223, 1254, 1262, 1274, 1288, 1295, 1319, 1335, 1357, 1375, 1392, 1397, 1403, 1406, 1415, 1431, 1475, 1487, 1488, 1492, 1497, 1499, 1505, 1507, 1515, 1516, 1520, 1528, 2996, 3026, 3028, 3033, 3040, 3045, 3050, 3057, 3062, 3093, 3097, 3100, 3103, 3104, 3110, 3113, 3116, 3121, 3123, 3132, 3525
Zero-point energy: 189.0 kcal/mol
Entropy at 298.15 K (vibrations below 60 cm^-1 counted as 60): 480.9 J/(mol K)
Rotational constants (GHz): 1.314, 0.510, 0.445